**Calculated conformers (gas phase, atoms numbered as in the SMILES, hydrogens last, ±0.4 kJ/mol)**

C=CNC(=O)[C@@H](C)O/C(=N/O)c1nnc(OC(F)(F)F)o1:

{"conformer": "1", "shape": "C1-C2-N3-C4 178°; C2-N3-C4-O5 2°; N3-C4-C6-C7 -102°; C4-C6-O8-C9 76°; C6-O8-C9-N10 28°", "delta_e_kj_per_mol": 0.00}
{"conformer": "2", "shape": "C1-C2-N3-C4 -174°; C2-N3-C4-O5 -1°; N3-C4-C6-C7 101°; C4-C6-O8-C9 64°; C6-O8-C9-N10 9°; hydrogen bond O11-H···N13 1.84 Å", "delta_e_kj_per_mol": 0.61}
{"conformer": "3", "shape": "C1-C2-N3-C4 -180°; C2-N3-C4-O5 0°; N3-C4-C6-C7 -123°; C4-C6-O8-C9 154°; C6-O8-C9-N10 3°", "delta_e_kj_per_mol": 2.74}
{"conformer": "4", "shape": "C1-C2-N3-C4 -177°; C2-N3-C4-O5 -3°; N3-C4-C6-C7 166°; C4-C6-O8-C9 92°; C6-O8-C9-N10 -9°; hydrogen bond N3-H···N10 2.10 Å; hydrogen bond O11-H···N13 1.83 Å", "delta_e_kj_per_mol": 3.51}
{"conformer": "5", "shape": "C1-C2-N3-C4 -177°; C2-N3-C4-O5 -3°; N3-C4-C6-C7 166°; C4-C6-O8-C9 92°; C6-O8-C9-N10 -9°; hydrogen bond N3-H···N10 2.10 Å; hydrogen bond O11-H···N13 1.83 Å", "delta_e_kj_per_mol": 3.60}

C=CNC(=O)[C@@H](C)O/C(=N\O)c1nnc(OC(F)(F)F)o1:

{"conformer": "1", "shape": "C1-C2-N3-C4 177°; C2-N3-C4-O5 2°; N3-C4-C6-C7 -120°; C4-C6-O8-C9 107°; C6-O8-C9-N10 56°; hydrogen bond N3-H···N13 2.16 Å", "delta_e_kj_per_mol": 0.00}
{"conformer": "2", "shape": "C1-C2-N3-C4 -178°; C2-N3-C4-O5 0°; N3-C4-C6-C7 -96°; C4-C6-O8-C9 -145°; C6-O8-C9-N10 -62°", "delta_e_kj_per_mol": 5.42}
{"conformer": "3", "shape": "C1-C2-N3-C4 -4°; C2-N3-C4-O5 2°; N3-C4-C6-C7 -120°; C4-C6-O8-C9 106°; C6-O8-C9-N10 56°; hydrogen bond N3-H···N13 2.17 Å", "delta_e_kj_per_mol": 7.71}
{"conformer": "4", "shape": "C1-C2-N3-C4 -2°; C2-N3-C4-O5 1°; N3-C4-C6-C7 -121°; C4-C6-O8-C9 109°; C6-O8-C9-N10 55°; hydrogen bond N3-H···N13 2.18 Å", "delta_e_kj_per_mol": 14.05}
{"conformer": "5", "shape": "C1-C2-N3-C4 177°; C2-N3-C4-O5 2°; N3-C4-C6-C7 -107°; C4-C6-O8-C9 117°; C6-O8-C9-N10 -59°", "delta_e_kj_per_mol": 14.33}

C=CNC(=O)[C@@H](SC)c1nnc(NC(=O)c2cnsn2)[nH]1:

{"conformer": "1", "shape": "C1-C2-N3-C4 -179°; C2-N3-C4-O5 1°; N3-C4-C6-S7 -149°; C4-C6-S7-C8 58°; C4-C6-C9-N10 29°; hydrogen bond N3-H···N10 1.88 Å; hydrogen bond N21-H···O15 2.14 Å", "delta_e_kj_per_mol": 0.00}
{"conformer": "2", "shape": "C1-C2-N3-C4 176°; C2-N3-C4-O5 3°; N3-C4-C6-S7 88°; C4-C6-S7-C8 65°; C4-C6-C9-N10 144°; hydrogen bond N21-H···O5 2.22 Å; hydrogen bond N21-H···O15 2.18 Å", "delta_e_kj_per_mol": 1.47}
{"conformer": "3", "shape": "C1-C2-N3-C4 -1°; C2-N3-C4-O5 -1°; N3-C4-C6-S7 -92°; C4-C6-S7-C8 -67°; C4-C6-C9-N10 -32°; hydrogen bond N3-H···N10 1.94 Å; hydrogen bond N21-H···O15 2.08 Å", "delta_e_kj_per_mol": 4.77}
{"conformer": "4", "shape": "C1-C2-N3-C4 -179°; C2-N3-C4-O5 0°; N3-C4-C6-S7 116°; C4-C6-S7-C8 -50°; C4-C6-C9-N10 129°; hydrogen bond N21-H···O15 2.17 Å", "delta_e_kj_per_mol": 9.12}